Tautomeric equilibria, calculated (gas phase, 298.15 K, ±0.4 kcal/mol):

| tautomer A | tautomer B | ΔH (A to B) (kcal/mol) | ΔG (A to B) (kcal/mol) | B at equilibrium (%) |
| --- | --- | --- | --- | --- |
| CC(=O)CC1COCO1 | CC(O)=CC1COCO1 | 8.6 | 9.6 | <1 |
| CC(=O)CC1COCO1 | C=C(O)CC1COCO1 | 11.0 | 12.4 | <1 |